## Vibrations of CC(C)c1cscc1C#N, C8H9NS (computed, isolated molecules, harmonic)

Frequencies (harmonic, cm-1): 67, 129, 133, 151, 221, 232, 262, 290, 358, 433, 438, 503, 518, 544, 642, 691, 728, 759, 821, 867, 898, 912, 937, 977, 1048, 1136, 1142, 1182, 1209, 1227, 1349, 1351, 1408, 1416, 1428, 1474, 1495, 1504, 1513, 1519, 1574, 2277, 3038, 3039, 3040, 3116, 3118, 3122, 3126, 3244, 3257
Zero-point energy: 4.083 eV
Entropy at 298.15 K (vibrations below 60 cm^-1 counted as 60): 409.4 J/(mol K)
Rotational constants (GHz): 1.671, 0.958, 0.700